Calculated geometry and vibrations (gas phase, Å, at the energy minimum)

F[C@H]1CCC[C@H]2CCN[C@H]2C1, C9H16FN

Vibrational wavenumbers, cm⁻¹: 23, 152, 162, 227, 239, 283, 302, 345, 389, 429, 469, 506, 546, 586, 662, 744, 824, 848, 868, 887, 915, 928, 962, 978, 1003, 1024, 1040, 1057, 1078, 1094, 1114, 1137, 1151, 1175, 1189, 1230, 1237, 1250, 1258, 1297, 1308, 1318, 1334, 1349, 1353, 1369, 1372, 1383, 1395, 1402, 1415, 1428, 1476, 1489, 1492, 1496, 1499, 1510, 1512, 3009, 3017, 3022, 3026, 3028, 3030, 3034, 3038, 3041, 3062, 3078, 3088, 3093, 3096, 3112, 3489
Zero-point energy: 154.1 kcal/mol
Entropy at 298.15 K (vibrations below 60 cm^-1 counted as 60): 401.8 J/(mol K)
Rotational constants (GHz): 1.879, 0.800, 0.598

27
F[C@H]1CCC[C@H]2CCN[C@H]2C1
C -1.41 -0.05 -1.88
C 1.78 -1.33 0.03
H 0.26 1.93 -0.12
H 2.72 -1.13 1.96
H -2.39 0.98 0.39
H -1.63 2.08 -2.19
H 1.86 1.12 1.46
F 1.29 0.47 3.26
H 2.25 -2.30 -0.09
C 1.21 0.35 1.87
H -0.32 -1.82 -0.02
H 2.43 -0.61 -0.47
H 1.09 -1.76 2.02
C -0.09 0.03 -1.10
H -3.15 1.30 -1.76
H -0.84 -0.26 1.67
N -1.78 1.55 -0.18
C 1.72 -1.03 1.52
H -1.25 -0.24 -2.95
H -0.60 1.42 2.11
C -2.07 1.29 -1.58
C -0.40 1.07 0.03
C 0.42 -1.34 -0.67
H 0.67 0.47 -1.75
C -0.23 0.62 1.47
H -2.02 -0.86 -1.48
H 0.48 -1.96 -1.56

F[C@H]1CCC[C@@H]2CCN[C@H]2C1, C9H16FN

Vibrational wavenumbers, cm⁻¹: 84, 114, 131, 237, 252, 270, 318, 323, 374, 425, 460, 491, 575, 601, 645, 738, 820, 848, 874, 891, 908, 942, 956, 1011, 1028, 1040, 1051, 1056, 1083, 1098, 1116, 1140, 1165, 1168, 1193, 1222, 1234, 1252, 1265, 1289, 1301, 1312, 1328, 1334, 1345, 1361, 1384, 1391, 1394, 1406, 1419, 1423, 1449, 1492, 1493, 1500, 1507, 1510, 1526, 2905, 2957, 3020, 3028, 3031, 3040, 3042, 3048, 3064, 3066, 3085, 3091, 3097, 3098, 3118, 3527
Zero-point energy: 154.1 kcal/mol
Entropy at 298.15 K (vibrations below 60 cm^-1 counted as 60): 402.9 J/(mol K)
Rotational constants (GHz): 1.854, 0.812, 0.612

27
F[C@H]1CCC[C@@H]2CCN[C@H]2C1
C -0.36 -1.61 0.69
H 0.86 2.15 -0.19
C -2.50 1.25 -0.19
H 3.07 -1.49 0.28
N -2.26 -0.09 0.33
H -0.48 0.45 1.34
H -2.32 2.02 0.58
H -2.74 -0.26 1.20
H 3.08 0.80 -0.14
H 1.99 0.69 1.21
H -0.92 -2.07 1.50
C 2.08 -1.09 0.04
F 1.40 -3.11 1.06
H 1.32 -1.36 2.01
C -0.29 0.45 -0.81
H 1.43 1.39 -1.66
C 2.10 0.43 0.16
C 1.12 -1.74 1.01
H -0.58 -2.17 -0.22
H 1.86 -1.42 -0.98
C -0.81 -0.17 0.49
H -1.85 1.00 -2.23
H -3.52 1.36 -0.55
H -1.12 2.39 -1.44
H -0.17 -0.36 -1.53
C -1.45 1.37 -1.29
C 1.04 1.18 -0.66

F[C@H]1CCC[C@H]2NCCC[C@H]12, C9H16FN

Vibrational wavenumbers, cm⁻¹: 103, 136, 182, 233, 280, 320, 350, 388, 397, 429, 443, 508, 515, 549, 567, 792, 836, 853, 865, 885, 901, 920, 938, 994, 1017, 1033, 1064, 1070, 1080, 1117, 1123, 1162, 1170, 1178, 1189, 1210, 1227, 1265, 1275, 1283, 1304, 1336, 1343, 1345, 1367, 1376, 1380, 1386, 1396, 1403, 1423, 1426, 1485, 1491, 1493, 1498, 1499, 1508, 1511, 2882, 2934, 3009, 3018, 3027, 3028, 3031, 3041, 3044, 3075, 3083, 3090, 3091, 3098, 3099, 3519
Zero-point energy: 154.2 kcal/mol
Entropy at 298.15 K (vibrations below 60 cm^-1 counted as 60): 393.9 J/(mol K)
Rotational constants (GHz): 1.638, 0.967, 0.645

27
F[C@H]1CCC[C@H]2NCCC[C@H]12
C -2.00 1.31 0.91
H -2.62 2.21 0.89
C 0.07 -0.39 -1.89
H 0.47 -2.50 -1.65
H -2.64 0.47 1.16
H 0.62 0.50 -2.19
H 1.19 0.88 0.26
H 2.72 -2.27 -0.72
C -0.52 -0.15 -0.50
H 0.83 0.32 2.65
C 0.60 -0.01 0.54
C -0.88 1.43 1.95
H -0.73 -0.54 -2.61
N 1.42 -1.21 0.51
C 1.02 -1.58 -1.86
H -0.85 1.95 -0.79
H -0.54 -0.68 2.21
H 1.51 -1.70 -2.83
H 2.71 -0.53 -1.05
H -1.12 -1.02 -0.21
H -1.32 1.57 2.94
C 0.02 0.21 1.93
H -0.29 2.33 1.75
H 2.11 -1.16 1.24
C 2.08 -1.40 -0.78
C -1.41 1.07 -0.46
F -2.45 0.91 -1.37

F[C@H]1CCC[C@H]2NCCC[C@@H]12, C9H16FN

Vibrational wavenumbers, cm⁻¹: 111, 134, 191, 239, 246, 330, 345, 363, 401, 428, 466, 505, 606, 619, 748, 751, 814, 830, 860, 879, 885, 912, 923, 987, 994, 1013, 1031, 1059, 1094, 1097, 1105, 1123, 1142, 1172, 1195, 1205, 1222, 1272, 1286, 1297, 1324, 1343, 1357, 1370, 1382, 1386, 1388, 1391, 1396, 1404, 1409, 1435, 1476, 1482, 1487, 1494, 1497, 1504, 1511, 2896, 2919, 3005, 3019, 3022, 3026, 3043, 3052, 3054, 3063, 3067, 3082, 3091, 3106, 3125, 3513
Zero-point energy: 154.4 kcal/mol
Entropy at 298.15 K (vibrations below 60 cm^-1 counted as 60): 390.3 J/(mol K)
Rotational constants (GHz): 1.709, 1.070, 0.855

27
F[C@H]1CCC[C@H]2NCCC[C@@H]12
H -2.05 -2.45 -0.86
F -1.84 0.07 -1.04
C -0.32 2.41 -0.02
C -1.23 -2.07 -0.24
H 1.31 2.68 -1.41
H -1.21 -2.66 0.68
H -0.37 3.46 0.27
N 1.16 0.68 -0.86
H 1.27 -2.23 0.85
H 0.06 -1.60 -1.89
H -2.45 -0.58 0.74
C -1.54 -0.63 0.13
H -0.04 1.82 2.02
H -1.70 1.68 1.47
H -0.41 -0.48 1.87
H 2.07 0.48 -1.27
H 0.30 -3.22 -1.22
C 0.10 -2.18 -0.96
C 0.98 -0.18 0.31
H 2.19 -1.72 -0.57
C -0.41 0.04 0.91
H 1.81 2.36 0.26
C -0.67 1.52 1.17
H -1.02 2.25 -0.83
C 1.22 -1.63 -0.07
H 1.70 0.10 1.10
C 1.08 2.09 -0.52

F[C@H]1CCC[C@@H]2OC[C@H]12, C7H11FO

Vibrational wavenumbers, cm⁻¹: 88, 155, 258, 281, 352, 371, 415, 467, 507, 631, 752, 818, 840, 892, 908, 940, 956, 994, 1002, 1049, 1063, 1082, 1100, 1134, 1160, 1172, 1214, 1231, 1248, 1269, 1302, 1319, 1341, 1356, 1375, 1392, 1406, 1411, 1425, 1472, 1500, 1506, 1528, 3010, 3034, 3035, 3038, 3043, 3048, 3085, 3099, 3103, 3104, 3110
Zero-point energy: 109.2 kcal/mol
Entropy at 298.15 K (vibrations below 60 cm^-1 counted as 60): 359.0 J/(mol K)
Rotational constants (GHz): 2.186, 1.758, 1.118

20
F[C@H]1CCC[C@@H]2OC[C@H]12
C -0.68 0.25 1.08
C -0.02 -0.19 -1.71
C 1.00 -0.62 1.86
H 2.08 -0.65 1.71
H 0.53 -0.19 -2.65
H -0.42 -1.97 0.73
O 0.47 0.73 1.82
C -0.29 1.23 -1.21
F 1.12 -2.19 -1.10
H -1.48 0.00 1.79
H 0.66 1.71 -0.97
C 0.11 -1.02 0.68
H 0.73 -1.12 2.80
C -1.18 1.19 0.02
H -2.18 0.86 -0.27
H -0.96 -0.73 -1.86
H 1.76 -0.38 -0.55
H -1.29 2.18 0.47
H -0.76 1.82 -2.00
C 0.81 -0.91 -0.66